## Computed geometry (isolated molecules, Å, at the energy minimum)

### C[C@@H](CN)c1cccs1, C7H11NS

Rotational constants (GHz): 2.186, 1.063, 0.919

20
C[C@@H](CN)c1cccs1 C7H11NS
C 1.408 1.497 -1.023
C 0.670 0.836 0.136
C -0.515 1.696 0.576
N -1.149 1.126 1.759
C 0.222 -0.557 -0.199
C 0.385 -1.697 0.539
C -0.215 -2.844 -0.056
C -0.831 -2.552 -1.237
S -0.681 -0.892 -1.632
H 0.749 1.621 -1.884
H 2.257 0.892 -1.338
H 1.772 2.483 -0.734
H 1.342 0.747 0.993
H -0.147 2.690 0.833
H -1.194 1.808 -0.280
H -1.930 1.697 2.051
H -1.518 0.209 1.542
H 0.916 -1.706 1.479
H -0.187 -3.834 0.372
H -1.355 -3.220 -1.899

### CC[C@@H](CN)CC(C)=O, C7H15NO

Rotational constants (GHz): 2.103, 1.085, 0.851

24
CC[C@@H](CN)CC(C)=O C7H15NO
C 2.614 1.063 -0.880
C 1.146 1.174 -1.269
C 0.181 0.696 -0.186
C -1.235 1.149 -0.523
N -2.214 0.574 0.399
C 0.220 -0.817 -0.001
C -0.310 -1.275 1.344
C -1.022 -2.598 1.368
O -0.127 -0.624 2.351
H 2.816 1.631 0.029
H 3.257 1.450 -1.668
H 2.909 0.030 -0.696
H 0.960 0.612 -2.189
H 0.919 2.219 -1.497
H 0.473 1.149 0.766
H -1.485 0.799 -1.529
H -1.252 2.244 -0.550
H -2.022 0.879 1.345
H -3.144 0.892 0.166
H 1.251 -1.181 -0.049
H -0.330 -1.315 -0.803
H -0.413 -3.363 0.885
H -1.944 -2.501 0.795
H -1.247 -2.887 2.390

### CC[C@@H](CN)CC(N)=O, C6H14N2O

Rotational constants (GHz): 2.065, 1.153, 0.846

23
CC[C@@H](CN)CC(N)=O C6H14N2O
C -1.748 2.130 0.511
C -0.702 1.182 1.085
C 0.223 0.569 0.033
C 1.356 -0.218 0.690
N 0.880 -1.479 1.275
C -0.568 -0.281 -0.970
C 0.336 -0.919 -2.003
N 0.705 -2.200 -1.721
O 0.696 -0.329 -3.006
H -1.275 2.903 -0.096
H -2.305 2.621 1.307
H -2.466 1.606 -0.117
H -1.208 0.385 1.638
H -0.087 1.723 1.808
H 0.693 1.387 -0.521
H 2.104 -0.472 -0.062
H 1.845 0.432 1.424
H 1.650 -1.958 1.723
H 0.205 -1.291 2.006
H -1.267 0.350 -1.513
H -1.129 -1.047 -0.434
H 1.429 -2.594 -2.295
H 0.632 -2.499 -0.760

### CC[C@@H](CN)C[C@@H]1CO1, C7H15NO

Rotational constants (GHz): 3.136, 0.919, 0.789

24
CC[C@@H](CN)C[C@@H]1CO1 C7H15NO
C -0.458 -1.559 -2.586
C 0.105 -1.484 -1.173
C 0.265 -0.063 -0.634
C -1.067 0.682 -0.534
N -1.951 0.062 0.453
C 0.983 -0.118 0.716
C 1.174 1.218 1.367
C 1.266 1.355 2.818
O 0.064 1.719 2.131
H 0.124 -0.944 -3.274
H -1.492 -1.218 -2.625
H -0.440 -2.583 -2.956
H -0.540 -2.038 -0.489
H 1.084 -1.969 -1.152
H 0.894 0.502 -1.332
H -1.561 0.650 -1.505
H -0.870 1.738 -0.316
H -2.905 0.352 0.291
H -1.702 0.400 1.375
H 0.419 -0.757 1.401
H 1.963 -0.582 0.579
H 1.650 1.986 0.764
H 1.187 0.465 3.431
H 1.809 2.185 3.250

### CC[C@@H](CN)CCF, C6H14FN

Rotational constants (GHz): 2.372, 1.478, 1.069

22
CC[C@@H](CN)CCF C6H14FN
C 1.286 1.228 -1.833
C -0.030 1.067 -1.083
C 0.113 0.526 0.340
C -1.257 0.505 1.014
N -1.182 0.001 2.384
C 0.833 -0.824 0.408
C 0.154 -1.978 -0.290
F -0.978 -2.383 0.424
H 1.750 0.266 -2.052
H 1.132 1.738 -2.782
H 1.997 1.814 -1.249
H -0.527 2.038 -1.022
H -0.704 0.426 -1.657
H 0.733 1.227 0.907
H -1.956 -0.063 0.390
H -1.626 1.532 1.053
H -2.008 0.273 2.897
H -1.178 -1.011 2.370
H 1.828 -0.722 -0.030
H 0.987 -1.099 1.452
H 0.814 -2.842 -0.346
H -0.181 -1.721 -1.295

### CC[C@@H](CN)Cc1ccc(Cl)cc1, C11H16ClN

Rotational constants (GHz): 1.212, 0.359, 0.303

29
CC[C@@H](CN)Cc1ccc(Cl)cc1 C11H16ClN
C -1.363 2.214 -1.639
C -0.830 0.791 -1.728
C -1.405 -0.159 -0.678
C -1.000 -1.591 -1.010
N -1.574 -2.547 -0.062
C -1.037 0.234 0.766
C 0.436 0.171 1.067
C 1.017 -1.019 1.510
C 2.378 -1.102 1.778
C 3.172 0.023 1.601
Cl 4.872 -0.071 1.930
C 2.625 1.222 1.169
C 1.260 1.285 0.907
H -2.453 2.225 -1.696
H -1.078 2.702 -0.708
H -0.981 2.824 -2.457
H 0.260 0.795 -1.649
H -1.064 0.389 -2.716
H -2.500 -0.102 -0.744
H -1.285 -1.792 -2.049
H 0.087 -1.677 -0.955
H -2.584 -2.536 -0.132
H -1.283 -3.486 -0.296
H -1.404 1.243 0.960
H -1.563 -0.437 1.442
H 0.387 -1.889 1.641
H 2.822 -2.024 2.122
H 3.256 2.090 1.046
H 0.833 2.224 0.579